Enthalpies of homolysis, calculated (isolated molecules, 298.15 K, some bonds left out, machine-learned potential, ±1.9 kJ/mol):

Sc1ccncc1Br:

bond,radicals formed,enthalpy of homolysis (kJ/mol)
C-H,Sc1[c]cncc1Br + hydrogen atom ([H]),475
C-H,Sc1c[c]ncc1Br + hydrogen atom ([H]),454
C-H,Sc1ccn[c]c1Br + hydrogen atom ([H]),452
C-S,sulfanyl radical ([SH]) + Brc1[c]ccnc1,374
S-H,[S]c1ccncc1Br + hydrogen atom ([H]),359
C-Br,Sc1[c]cncc1 + bromine atom ([Br]),344

Sc1cnccc1Cl:

bond,radicals formed,enthalpy of homolysis (kJ/mol)
C-H,Sc1cnc[c]c1Cl + hydrogen atom ([H]),479
C-H,Sc1[c]nccc1Cl + hydrogen atom ([H]),449
C-Cl,Sc1[c]ccnc1 + chlorine atom ([Cl]),403
C-S,sulfanyl radical ([SH]) + Clc1[c]cncc1,374
S-H,[S]c1cnccc1Cl + hydrogen atom ([H]),344

Brc1c[nH]cn1:

bond,radicals formed,enthalpy of homolysis (kJ/mol)
C-H,Brc1[c][nH]cn1 + hydrogen atom ([H]),511
C-H,Brc1c[nH][c]n1 + hydrogen atom ([H]),492
N-H,BrC1=C[N]C=N1 + hydrogen atom ([H]),390
C-Br,bromine atom ([Br]) + [c]1c[nH]cn1,355

Brc1ncc[nH]1:

bond,radicals formed,enthalpy of homolysis (kJ/mol)
C-H,Brc1nc[c][nH]1 + hydrogen atom ([H]),504
C-H,Brc1n[c]c[nH]1 + hydrogen atom ([H]),494
N-H,BrC1=NC=C[N]1 + hydrogen atom ([H]),389
C-Br,bromine atom ([Br]) + [c]1ncc[nH]1,351

C#Cc1c[nH]c(C)n1:

bond,radicals formed,enthalpy of homolysis (kJ/mol)
C-C,[C]#C + Cc1n[c]c[nH]1,604
C-H,[C]#Cc1c[nH]c(C)n1 + hydrogen atom ([H]),534
C-H,C#Cc1[c][nH]c(C)n1 + hydrogen atom ([H]),506
C-C,C#Cc1c[nH][c]n1 + methyl radical ([CH3]),462
N-H,C#CC1=C[N]C(C)=N1 + hydrogen atom ([H]),380
C-H,C#Cc1c[nH]c([CH2])n1 + hydrogen atom ([H]),378

C#Cc1c[nH]c(F)n1:

bond,radicals formed,enthalpy of homolysis (kJ/mol)
C-C,[C]#C + Fc1n[c]c[nH]1,605
C-F,C#Cc1c[nH][c]n1 + fluorine atom ([F]),540
C-H,[C]#Cc1c[nH]c(F)n1 + hydrogen atom ([H]),539
C-H,C#Cc1[c][nH]c(F)n1 + hydrogen atom ([H]),509
N-H,C#CC1=C[N]C(F)=N1 + hydrogen atom ([H]),366